Computed positions (Å), a relaxed molecule. Atoms in the order of the SMILES, hydrogens last

20
C6H10O3S
C -2.851 2.462 -0.536
C -2.122 1.372 0.223
C -0.938 0.816 -0.524
O -0.614 1.196 -1.628
C -0.165 -0.256 0.181
C 0.835 -0.885 -0.431
S 1.679 -2.205 0.367
C 3.333 -1.602 0.478
O 1.672 -3.319 -0.533
O 1.158 -2.338 1.694
H -3.213 2.090 -1.492
H -3.701 2.825 0.038
H -2.187 3.298 -0.742
H -2.780 0.529 0.453
H -1.759 1.727 1.192
H -0.437 -0.533 1.192
H 1.128 -0.660 -1.449
H 3.912 -2.409 0.923
H 3.350 -0.722 1.114
H 3.700 -1.383 -0.520

SMILES: CCC(=O)/C=C/S(C)(=O)=O